**Bond dissociation enthalpies of N#CCOC(=O)CN (computed, isolated molecules, 298.15 K, some bonds left out, ±0.5 kcal/mol)**

| bond | radicals formed | bond dissociation enthalpy (kcal/mol) |
| --- | --- | --- |
| C-N | [CH2]C(=O)OCC#N + amino radical ([NH2]) | 82.3 |
| C-C | N#CCO[C]=O + [CH2]N | 88.8 |
| C-H | N#C[CH]OC(=O)CN + hydrogen atom ([H]) | 90.6 |
| C-O | N#CC[O] + NC[C]=O | 99.6 |
| N-H | N#CCOC(=O)C[NH] + hydrogen atom ([H]) | 101.3 |
| C-C | [C]#N + [CH2]OC(=O)CN | 114.2 |